## Conformers of O=C(c1[nH]cc2cccc(CCO)c12)[C@@]1(B(O)O)C[C@@H]1CO (calculated, isolated molecules, atoms numbered as in the SMILES, hydrogens last, ±0.4 kJ/mol)

conformer: shape | energy above the lowest (kJ/mol)
1: O1-C2-C3-N4 156°; C9-C10-C11-C12 7°; C10-C11-C12-O13 176°; C11-C12-O13-H32 179°; O1-C2-C15-B16 -61°; hydrogen bond N4-H···O22 2.07 Å; hydrogen bond O17-H···O1 2.00 Å; hydrogen bond O22-H···O18 2.07 Å | 0.00
2: O1-C2-C3-N4 154°; C9-C10-C11-C12 92°; C10-C11-C12-O13 51°; C11-C12-O13-H32 -60°; O1-C2-C15-B16 124°; hydrogen bond O18-H···O13 1.88 Å | 2.40
3: O1-C2-C3-N4 175°; C9-C10-C11-C12 -96°; C10-C11-C12-O13 177°; C11-C12-O13-H32 -60°; O1-C2-C15-B16 -112°; hydrogen bond N4-H···O17 1.90 Å | 22.47
4: O1-C2-C3-N4 158°; C9-C10-C11-C12 11°; C10-C11-C12-O13 -73°; C11-C12-O13-H32 -172°; O1-C2-C15-B16 133°; hydrogen bond O22-H···O18 2.24 Å | 41.05